Distorted molecules: calculated positions (Å) and forces (eV/Å, ±0.009); atoms in the order of the SMILES, hydrogens last

# CCOC(=O)OC

Energy above the relaxed shape: 1.926 eV

Positions:
C1 0.291 2.604 -1.023
C2 -0.127 1.554 -0.132
O3 0.280 0.249 -0.349
C4 -0.159 -0.686 0.315
O5 -0.997 -0.626 1.284
O6 0.488 -1.945 -0.041
C7 0.055 -3.040 0.648
H8 -0.074 3.536 -0.853
H9 1.411 2.600 -1.003
H10 0.110 2.326 -2.173
H11 -1.315 1.510 -0.167
H12 -0.010 1.802 0.885
H13 0.597 -3.854 0.291
H14 -0.962 -3.113 0.666
H15 0.333 -2.851 1.766

Forces:
C1 4.056 -3.227 -5.086
C2 -6.483 0.010 1.601
O3 3.283 1.799 -3.875
C4 -3.234 -5.623 6.141
O5 2.937 -0.265 -3.768
O6 -0.654 4.942 -1.409
C7 1.796 1.299 4.406
H8 -1.213 2.417 0.879
H9 -0.685 0.605 0.033
H10 -0.027 0.582 2.478
H11 2.057 0.029 -0.025
H12 0.759 0.220 1.277
H13 0.513 -1.400 -0.645
H14 -2.724 -0.627 -0.385
H15 -0.380 -0.761 -1.620

# CBCCOC

Energy above the relaxed shape: 9.602 eV

Positions:
C1 -1.683 -1.575 1.352
B2 -0.230 -1.274 1.088
C3 0.112 -1.189 -0.699
C4 0.773 0.457 -0.689
O5 0.102 1.243 -0.392
C6 0.774 2.556 -0.477
H7 -2.372 -0.836 1.738
H8 -1.624 -1.966 2.334
H9 -2.152 -2.448 0.811
H10 0.477 -0.879 1.564
H11 0.858 -1.958 -0.724
H12 -0.681 -1.015 -1.249
H13 1.235 0.349 -1.992
H14 1.878 0.247 -0.323
H15 1.628 2.474 -0.017
H16 0.841 2.657 -1.881
H17 0.132 3.233 -0.161

Forces:
C1 -0.932 -1.971 1.210
B2 -8.471 -2.888 -11.238
C3 3.859 2.886 7.669
C4 19.041 -25.365 -10.851
O5 -15.005 20.654 7.691
C6 -3.367 -2.912 -8.184
H7 -0.338 0.817 -1.032
H8 0.227 -1.317 1.781
H9 0.291 1.588 -0.034
H10 8.578 4.285 6.752
H11 0.454 -0.096 -1.497
H12 -3.826 -0.587 -2.955
H13 -1.345 1.086 2.007
H14 -1.610 1.024 0.592
H15 4.783 -0.256 2.171
H16 0.400 -0.094 4.348
H17 -2.738 3.147 1.570

# CC(=O)OC/C=C\COO

Energy above the relaxed shape: 0.976 eV

Positions:
C1 0.857 1.586 2.026
C2 0.345 0.284 1.568
O3 -0.828 -0.011 1.697
O4 1.207 -0.522 0.844
C5 0.749 -1.636 0.091
C6 0.975 -1.366 -1.282
C7 0.027 -0.667 -2.073
C8 -1.227 -0.088 -1.526
O9 -0.857 1.198 -0.961
O10 -2.076 1.673 -0.231
H11 1.910 1.535 2.246
H12 0.400 1.911 2.883
H13 0.792 2.259 1.221
H14 1.446 -2.466 0.424
H15 -0.260 -1.862 0.423
H16 1.836 -1.653 -1.809
H17 0.248 -0.471 -3.094
H18 -1.980 -0.011 -2.245
H19 -1.648 -0.766 -0.641
H20 -1.845 1.168 0.617

Forces:
C1 2.545 -1.447 -0.819
C2 -1.025 -1.717 -1.622
O3 0.287 -0.193 0.151
O4 0.385 2.481 1.855
C5 1.043 -1.790 3.131
C6 -3.873 2.653 -4.474
C7 2.188 -1.643 2.370
C8 0.434 -1.211 3.374
O9 -1.048 -0.321 -0.248
O10 1.422 -1.309 0.976
H11 0.527 -0.193 0.026
H12 -1.546 0.739 1.734
H13 -0.482 0.974 -1.004
H14 -1.031 0.705 -0.288
H15 -0.178 -0.100 -0.404
H16 1.167 -0.519 -0.181
H17 0.258 0.076 -0.627
H18 -1.141 0.471 -1.087
H19 0.831 1.391 -1.756
H20 -0.764 0.955 -1.107

# Cc1ccc(/C=C/[C@H]2C[C@@H]2C(N)=O)cc1

Energy above the relaxed shape: 3.233 eV

Positions:
C1 -1.082 0.991 -5.348
C2 -0.550 0.541 -3.986
C3 -0.254 -0.690 -3.650
C4 0.129 -1.138 -2.400
C5 0.183 -0.223 -1.392
C6 0.514 -0.629 -0.060
C7 0.590 0.157 1.011
C8 0.959 -0.411 2.333
C9 1.590 0.511 3.284
C10 0.182 -0.041 3.562
C11 -0.048 -1.031 4.600
N12 -1.251 -0.991 5.169
O13 0.853 -1.843 4.964
C14 -0.018 1.088 -1.661
C15 -0.511 1.581 -2.990
H16 -0.719 0.229 -6.169
H17 -0.482 1.884 -5.683
H18 -1.988 1.137 -5.438
H19 -0.331 -1.554 -4.501
H20 0.407 -2.164 -2.282
H21 0.930 -1.675 0.029
H22 0.304 1.081 1.010
H23 1.240 -1.377 2.425
H24 2.280 0.015 4.085
H25 1.668 1.487 3.086
H26 -0.571 0.758 3.412
H27 -1.964 -0.420 4.872
H28 -1.406 -1.793 5.862
H29 0.028 1.834 -0.926
H30 -0.633 2.533 -3.239

Forces:
C1 11.512 -2.561 -1.315
C2 -2.216 5.773 -0.478
C3 0.547 -6.428 -2.368
C4 -0.156 -0.006 -1.036
C5 0.424 -0.367 0.730
C6 1.618 -1.682 0.574
C7 1.033 -6.108 1.074
C8 -0.569 2.644 -0.829
C9 0.890 -5.188 3.952
C10 -0.685 2.754 -1.049
C11 2.819 -1.543 0.715
N12 0.799 -3.655 2.866
O13 -2.045 1.576 -0.857
C14 -2.487 3.294 -4.312
C15 2.730 -7.471 3.058
H16 -0.993 1.059 1.530
H17 -0.875 -0.508 0.539
H18 -8.870 1.388 -0.512
H19 0.213 2.229 1.971
H20 -0.062 -0.375 0.305
H21 -0.792 1.079 0.041
H22 -1.600 5.426 -0.113
H23 1.125 -2.914 -0.326
H24 -0.867 1.239 -1.891
H25 0.335 3.398 -0.705
H26 0.149 -0.874 0.185
H27 -1.617 1.187 -0.667
H28 0.012 2.018 -1.512
H29 0.271 0.707 1.092
H30 -0.641 3.911 -0.657